Bond dissociation enthalpy by substituent (calculated, gas phase, 298.15 K, machine-learned potential, ±0.6 kcal/mol)

substituent	molecule	product	bond dissociation enthalpy (kcal/mol)
isopropyl	COCNc1cccc(C(C)C)c1	COC[N]c1cccc(C(C)C)c1 + [H]	90.1
hydroxy	COCNc1cccc(O)c1	COC[N]c1cccc(O)c1 + [H]	90.5
methoxycarbonyl	COCNc1cccc(C(=O)OC)c1	COC[N]c1cccc(C(=O)OC)c1 + [H]	90.8
aminomethyl	COCNc1cccc(CN)c1	COC[N]c1cccc(CN)c1 + [H]	90.0
dimethylamino	COCNc1cccc(N(C)C)c1	COC[N]c1cccc(N(C)C)c1 + [H]	90.4
formyl	COCNc1cccc(C=O)c1	COC[N]c1cccc(C=O)c1 + [H]	91.5
fluoro	COCNc1cccc(F)c1	COC[N]c1cccc(F)c1 + [H]	90.9
amino	COCNc1cccc(N)c1	COC[N]c1cccc(N)c1 + [H]	90.2
carbamoyl	COCNc1cccc(C(N)=O)c1	COC[N]c1cccc(C(N)=O)c1 + [H]	91.1
mercapto	COCNc1cccc(S)c1	COC[N]c1cccc(S)c1 + [H]	90.9
methylthio	COCNc1cccc(SC)c1	COC[N]c1cccc(SC)c1 + [H]	91.5
cyclopropyl	COCNc1cccc(C2CC2)c1	COC[N]c1cccc(C2CC2)c1 + [H]	89.2
ethyl	CCc1cccc(NCOC)c1	CCc1cccc([N]COC)c1 + [H]	90.0
methoxy	COCNc1cccc(OC)c1	COC[N]c1cccc(OC)c1 + [H]	90.0
trifluoromethyl	COCNc1cccc(C(F)(F)F)c1	COC[N]c1cccc(C(F)(F)F)c1 + [H]	91.6
hydroxymethyl	COCNc1cccc(CO)c1	COC[N]c1cccc(CO)c1 + [H]	90.4
H	COCNc1ccccc1	COC[N]c1ccccc1 + [H]	90.1
carboxy	COCNc1cccc(C(=O)O)c1	COC[N]c1cccc(C(=O)O)c1 + [H]	91.4
chloro	COCNc1cccc(Cl)c1	COC[N]c1cccc(Cl)c1 + [H]	91.0
benzyl	COCNc1cccc(Cc2ccccc2)c1	COC[N]c1cccc(Cc2ccccc2)c1 + [H]	90.0

substituent	molecule	product	bond dissociation enthalpy (kcal/mol)
nitro	CC(=O)Oc1ccc2cccc([N+](=O)[O-])c2c1	CC(=O)Oc1c[c]c2cccc([N+](=O)[O-])c2c1 + [H]	113.7
carbamoyl	CC(=O)Oc1ccc2cccc(C(N)=O)c2c1	CC(=O)Oc1c[c]c2cccc(C(N)=O)c2c1 + [H]	113.4
isopropyl	CC(=O)Oc1ccc2cccc(C(C)C)c2c1	CC(=O)Oc1c[c]c2cccc(C(C)C)c2c1 + [H]	113.2
aminomethyl	CC(=O)Oc1ccc2cccc(CN)c2c1	CC(=O)Oc1c[c]c2cccc(CN)c2c1 + [H]	113.3
tert-butyl	CC(=O)Oc1ccc2cccc(C(C)(C)C)c2c1	CC(=O)Oc1c[c]c2cccc(C(C)(C)C)c2c1 + [H]	113.1
methoxy	COc1cccc2ccc(OC(C)=O)cc12	COc1cccc2[c]cc(OC(C)=O)cc12 + [H]	113.4
H	CC(=O)Oc1ccc2ccccc2c1	CC(=O)Oc1c[c]c2ccccc2c1 + [H]	113.3
trifluoromethyl	CC(=O)Oc1ccc2cccc(C(F)(F)F)c2c1	CC(=O)Oc1c[c]c2cccc(C(F)(F)F)c2c1 + [H]	113.6
acetoxy	CC(=O)Oc1ccc2cccc(OC(C)=O)c2c1	CC(=O)Oc1c[c]c2cccc(OC(C)=O)c2c1 + [H]	113.6
formyl	CC(=O)Oc1ccc2cccc(C=O)c2c1	CC(=O)Oc1c[c]c2cccc(C=O)c2c1 + [H]	113.4
methylthio	CSc1cccc2ccc(OC(C)=O)cc12	CSc1cccc2[c]cc(OC(C)=O)cc12 + [H]	113.3
cyano	CC(=O)Oc1ccc2cccc(C#N)c2c1	CC(=O)Oc1c[c]c2cccc(C#N)c2c1 + [H]	113.7
acetyl	CC(=O)Oc1ccc2cccc(C(C)=O)c2c1	CC(=O)Oc1c[c]c2cccc(C(C)=O)c2c1 + [H]	113.3
bromo	CC(=O)Oc1ccc2cccc(Br)c2c1	CC(=O)Oc1c[c]c2cccc(Br)c2c1 + [H]	113.5
vinyl	C=Cc1cccc2ccc(OC(C)=O)cc12	C=Cc1cccc2[c]cc(OC(C)=O)cc12 + [H]	113.3
chloro	CC(=O)Oc1ccc2cccc(Cl)c2c1	CC(=O)Oc1c[c]c2cccc(Cl)c2c1 + [H]	113.5
cyclopropyl	CC(=O)Oc1ccc2cccc(C3CC3)c2c1	CC(=O)Oc1c[c]c2cccc(C3CC3)c2c1 + [H]	113.2
ethynyl	C#Cc1cccc2ccc(OC(C)=O)cc12	C#Cc1cccc2[c]cc(OC(C)=O)cc12 + [H]	113.5
amino	CC(=O)Oc1ccc2cccc(N)c2c1	CC(=O)Oc1c[c]c2cccc(N)c2c1 + [H]	113.3
hydroxy	CC(=O)Oc1ccc2cccc(O)c2c1	CC(=O)Oc1c[c]c2cccc(O)c2c1 + [H]	113.4

substituent	molecule	product	bond dissociation enthalpy (kcal/mol)
methoxycarbonyl	COC(=O)CNC(=O)NCC#N	COC(=O)CNC(=O)[N]CC#N + [H]	103.0
ethyl	CCCNC(=O)NCC#N	CCCNC(=O)[N]CC#N + [H]	101.9
benzyl	N#CCNC(=O)NCCc1ccccc1	N#CC[N]C(=O)NCCc1ccccc1 + [H]	103.5
nitro	N#CCNC(=O)NC[N+](=O)[O-]	N#CC[N]C(=O)NC[N+](=O)[O-] + [H]	104.9
trifluoromethyl	N#CCNC(=O)NCC(F)(F)F	N#CC[N]C(=O)NCC(F)(F)F + [H]	103.5
tert-butyl	CC(C)(C)CNC(=O)NCC#N	CC(C)(C)CNC(=O)[N]CC#N + [H]	101.7
isopropyl	CC(C)CNC(=O)NCC#N	CC(C)CNC(=O)[N]CC#N + [H]	101.5
fluoro	N#CCNC(=O)NCF	N#CC[N]C(=O)NCF + [H]	104.1
aminomethyl	N#CCNC(=O)NCCN	N#CC[N]C(=O)NCCN + [H]	104.7
methoxy	COCNC(=O)NCC#N	COCNC(=O)[N]CC#N + [H]	104.5
amino	N#CCNC(=O)NCN	N#CC[N]C(=O)NCN + [H]	103.0
methylthio	CSCNC(=O)NCC#N	CSCNC(=O)[N]CC#N + [H]	102.9
cyano	N#CCNC(=O)NCC#N	N#CC[N]C(=O)NCC#N + [H]	104.0
H	CNC(=O)NCC#N	CNC(=O)[N]CC#N + [H]	101.9
acetamido	CC(=O)NCNC(=O)NCC#N	CC(=O)NCNC(=O)[N]CC#N + [H]	104.3
hydroxy	N#CCNC(=O)NCO	N#CC[N]C(=O)NCO + [H]	105.5
carbamoyl	N#CCNC(=O)NCC(N)=O	N#CC[N]C(=O)NCC(N)=O + [H]	103.1
ethynyl	C#CCNC(=O)NCC#N	C#CCNC(=O)[N]CC#N + [H]	102.5
acetyl	CC(=O)CNC(=O)NCC#N	CC(=O)CNC(=O)[N]CC#N + [H]	103.2
mercapto	N#CCNC(=O)NCS	N#CC[N]C(=O)NCS + [H]	102.9